Computed acidities of C#CCNC(=O)OCN (gas phase, 298.15 K, machine-learned potential, ±0.02 eV)

{"ion_formed": "C#CC[N-]C(=O)OCN", "atom": "N", "deprotonation_enthalpy_ev": 15.359}
{"ion_formed": "[C-]#CCNC(=O)OCN", "atom": "C", "deprotonation_enthalpy_ev": 15.956}